Isomers (computed, gas phase, 298.15 K):

C11H10O2 (±2 kJ/mol)

| isomer | relative enthalpy (kJ/mol) |
| --- | --- |
| CC(=O)c1ccc2cc(C)oc2c1 | 0 |
| O=Cc1cccc(/C=C/[C@H]2CO2)c1 | 188 |

C5H8F2N2O2 (±0.9 kJ/mol)

| isomer | relative enthalpy (kJ/mol) |
| --- | --- |
| CN(/C=C/[N+](=O)[O-])CC(F)F | 0 |
| CN(/C=C\[N+](=O)[O-])CC(F)F | 22 |

C14H19F3N4O3 (±1.4 kJ/mol)

| isomer | relative enthalpy (kJ/mol) |
| --- | --- |
| COC[C@](C)([C@H]1C[C@H](C#N)C[C@H]1Oc1nnco1)[C@@H](N)C(F)(F)F | 0 |
| COC[C@](C)([C@H]1C[C@@H](C#N)C[C@@H]1Oc1nnco1)[C@@H](N)C(F)(F)F | 1 |
| COC[C@](C)([C@H]1C[C@H](C#N)C[C@@H]1Oc1nnco1)[C@@H](N)C(F)(F)F | 6 |
| COC[C@](C)([C@H]1C[C@@H](C#N)C[C@H]1Oc1nnco1)[C@@H](N)C(F)(F)F | 10 |

C8H12O4 (±0.9 kJ/mol)

| isomer | relative enthalpy (kJ/mol) |
| --- | --- |
| CCC(=O)/C=C\[C@H](O)CC(=O)O | 0 |
| CCC(=O)/C=C/[C@H](O)CC(=O)O | 1 |

C20H25N3O (±1.4 kJ/mol)

| isomer | relative enthalpy (kJ/mol) |
| --- | --- |
| CO[C@H]1CCCC[C@@](/N=C/c2ccncc2)(Nc2ccccc2)C1 | 0 |
| CO[C@H]1CCCC[C@](/N=C/c2ccncc2)(Nc2ccccc2)C1 | 5 |
| CO[C@H]1CCCC[C@@](/N=C\c2ccncc2)(Nc2ccccc2)C1 | 26 |
| CO[C@H]1CCCC[C@](/N=C\c2ccncc2)(Nc2ccccc2)C1 | 36 |

C14H17FO (±1.1 kJ/mol)

| isomer | relative enthalpy (kJ/mol) |
| --- | --- |
| C=C[C@H](O/C=C\c1ccc(F)cc1)C(C)C | 0 |
| C=C[C@H](O/C=C/c1ccc(F)cc1)C(C)C | 6 |

C6H6BrNO2 (±0.8 kJ/mol)

| isomer | relative enthalpy (kJ/mol) |
| --- | --- |
| N#CCCC(=O)/C=C(\O)Br | 0 |
| N#CCCC(=O)/C=C(/O)Br | 44 |

C5H8ClN3O (±1.9 kJ/mol)

| isomer | relative enthalpy (kJ/mol) |
| --- | --- |
| N#C[C@](N)(CCl)CC(N)=O | 0 |
| N#CCCNC(=O)[C@H](N)Cl | 5 |
| N#C[C@](N)(CCCl)C(N)=O | 8 |
| CC(=O)NC[C@](N)(Cl)C#N | 11 |
| CC(=O)N[C@](N)(C#N)CCl | 21 |
| CC(C)(N)c1nc(Cl)no1 | 134 |
| Cc1c(Cl)nnn1CCO | 143 |
| CC[C@H](CCl)c1nnno1 | 215 |